Conformers of O=C/C=C\C=C\CCl, calculated (gas phase, atoms numbered as in the SMILES, hydrogens last, ±0.4 kJ/mol):

conformer: shape | ΔE (kJ/mol)
- 1: O1-C2-C3-C4 -180°; C3-C4-C5-C6 180°; C5-C6-C7-Cl8 -118° | 0.00
- 2: O1-C2-C3-C4 180°; C3-C4-C5-C6 -180°; C5-C6-C7-Cl8 0° | 1.17
- 3: O1-C2-C3-C4 0°; C3-C4-C5-C6 -180°; C5-C6-C7-Cl8 0° | 5.59
- 4: O1-C2-C3-C4 -172°; C3-C4-C5-C6 45°; C5-C6-C7-Cl8 116° | 11.82
- 5: O1-C2-C3-C4 171°; C3-C4-C5-C6 -44°; C5-C6-C7-Cl8 116° | 12.31